# Conformers of O=C1[C@@H](CCl)CC[C@H]1c1ccco1, computed (gas phase, atoms numbered as in the SMILES, hydrogens last, from a machine-learned potential, ±0.1 kcal/mol)

conformer  shape                                  energy above the lowest (kcal/mol)
1          C2-C3-C4-Cl5 -175°; C7-C8-C9-C10 134°  0.00
2          C2-C3-C4-Cl5 -175°; C7-C8-C9-C10 132°  0.01
3          C2-C3-C4-Cl5 66°; C7-C8-C9-C10 126°    0.17
4          C2-C3-C4-Cl5 -177°; C7-C8-C9-C10 128°  0.83